# Vibrations (calculated, isolated molecules, harmonic)

## C[C@@H]([C@H]1CNCC[C@@H]2CC[C@H]21)n1nc(C(=O)O)c(C(F)(F)F)n1, C14H19F3N4O2

Frequencies (harmonic, cm-1): 21, 24, 34, 38, 66, 75, 120, 131, 145, 166, 173, 181, 212, 219, 244, 252, 274, 285, 335, 343, 354, 369, 404, 418, 429, 466, 480, 501, 517, 544, 557, 570, 596, 642, 653, 706, 713, 736, 744, 751, 767, 792, 810, 819, 875, 896, 919, 935, 960, 962, 982, 1005, 1024, 1052, 1065, 1068, 1080, 1096, 1105, 1139, 1157, 1162, 1178, 1181, 1192, 1201, 1219, 1222, 1227, 1258, 1261, 1267, 1268, 1283, 1287, 1302, 1305, 1326, 1345, 1358, 1366, 1377, 1384, 1387, 1393, 1407, 1415, 1417, 1427, 1432, 1483, 1486, 1489, 1502, 1505, 1506, 1508, 1513, 1527, 1564, 1826, 2949, 2970, 3014, 3022, 3037, 3056, 3057, 3060, 3064, 3071, 3077, 3081, 3094, 3113, 3127, 3136, 3160, 3568, 3776
Zero-point energy: 213.3 kcal/mol
Entropy at 298.15 K (vibrations below 60 cm^-1 counted as 60): 621.3 J/(mol K)
Rotational constants (GHz): 0.466, 0.135, 0.131

## CC/C=C/c1cccc(CN)c1, C11H15N

Frequencies (harmonic, cm-1): 23, 34, 75, 93, 121, 136, 218, 245, 251, 317, 330, 340, 402, 446, 470, 538, 612, 640, 711, 749, 792, 803, 850, 878, 903, 908, 920, 927, 974, 987, 994, 1015, 1048, 1097, 1098, 1104, 1150, 1159, 1182, 1188, 1259, 1282, 1315, 1322, 1343, 1348, 1369, 1379, 1392, 1413, 1479, 1490, 1498, 1506, 1513, 1521, 1630, 1653, 1666, 1707, 3028, 3039, 3052, 3075, 3100, 3115, 3122, 3133, 3140, 3167, 3168, 3176, 3197, 3489, 3572
Zero-point energy: 147.8 kcal/mol
Entropy at 298.15 K (vibrations below 60 cm^-1 counted as 60): 465.7 J/(mol K)
Rotational constants (GHz): 1.659, 0.422, 0.356